**Calculated electron affinities of radicals (isolated molecules, 298.15 K, machine-learned potential, ±0.5 kcal/mol)**

radical: anion | electron affinity (kcal/mol)
[CH2]C(=O)CC=C=CCN: [CH2-]C(=O)CC=C=CCN | 52.7
CC(=O)[CH]C=C=CCN: CC(=O)[CH-]C=C=CCN | 45.0
CC(=O)CC=C=CC[NH]: CC(=O)CC=C=CC[NH-] | 31.5
[O]C(=O)c1ccc2nc(Br)[nH]c2c1: O=C([O-])c1ccc2nc(Br)[nH]c2c1 | 86.7
O=C(O)c1ccc2c(c1)[N]C(Br)=N2: O=C(O)c1ccc2nc(Br)[n-]c2c1 | 89.8
[CH2]C(=O)NCS(C)=O: [CH2-]C(=O)NCS(C)=O | 47.4
CC(=O)N[CH]S(C)=O: CC(=O)N[CH-]S(C)=O | 40.2
[CH2]S(=O)CNC(C)=O: [CH2-]S(=O)CNC(C)=O | 50.2
O=C[C]1CC(F)OC1=O: O=C[C-]1CC(F)OC1=O | 74.0
COc1cncc(Cc2cc([O])cc3cccc(S(C)(=O)=O)c23)c1: COc1cncc(Cc2cc([O-])cc3cccc(S(C)(=O)=O)c23)c1 | 71.8
[CH2]S(=O)(=O)c1cccc2cc(O)cc(Cc3cncc(OC)c3)c12: [CH2-]S(=O)(=O)c1cccc2cc(O)cc(Cc3cncc(OC)c3)c12 | 63.7